## Reaction energies, computed (gas phase, 298.15 K, ±3 kJ/mol)

reaction	type	reaction enthalpy (kJ/mol)	Gibbs energy of reaction (kJ/mol)
Fc1ccc(Br)cn1 + ClCl (chlorine) ⇌ Fc1ccc(Br)c(Cl)n1 + Cl (hydrogen chloride)	chlorination of the aromatic ring	-116.8	-114.4
Fc1ccc(Br)cn1 + O[N+](=O)[O-] (nitric acid) ⇌ O=[N+]([O-])c1cc(Br)cnc1F + O (water)	nitration of the aromatic ring with nitric acid	-85.5	-80.3
Fc1ccc(Br)cn1 + ClCl (chlorine) ⇌ Fc1cc(Cl)c(Br)cn1 + Cl (hydrogen chloride)	chlorination of the aromatic ring	-112.1	-109.8
Fc1ccc(Br)cn1 + Cl (hydrogen chloride) ⇌ Fc1ccc(Cl)cn1 + Br (hydrogen bromide)	exchange of bromine for chlorine	5.0	5.0
Fc1ccc(Br)cn1 + O[N+](=O)[O-] (nitric acid) ⇌ O=[N+]([O-])c1cc(F)ncc1Br + O (water)	nitration of the aromatic ring with nitric acid	-85.3	-79.9
Fc1ccc(Br)nc1 + ClCl (chlorine) ⇌ Fc1cnc(Br)c(Cl)c1 + Cl (hydrogen chloride)	chlorination of the aromatic ring	-108.6	-106.3
Fc1ccc(Br)nc1 + ClCl (chlorine) ⇌ Fc1cnc(Br)cc1Cl + Cl (hydrogen chloride)	chlorination of the aromatic ring	-109.1	-107.0
Fc1ccc(Br)nc1 + O[N+](=O)[O-] (nitric acid) ⇌ O=[N+]([O-])c1nc(Br)ccc1F + O (water)	nitration of the aromatic ring with nitric acid	-88.9	-84.0
Fc1ccc(Br)nc1 + O[N+](=O)[O-] (nitric acid) ⇌ O=[N+]([O-])c1cc(F)cnc1Br + O (water)	nitration of the aromatic ring with nitric acid	-84.4	-79.1
Fc1ccc(Br)nc1 + Cl (hydrogen chloride) ⇌ Fc1ccc(Cl)nc1 + Br (hydrogen bromide)	exchange of bromine for chlorine	2.4	2.5